Geometry, computed (isolated molecules, Å, at the energy minimum)

23
C13H9N
C -0.081 0.122 -0.552
C 1.496 0.370 -2.778
C -2.164 0.738 0.662
C 1.289 -0.122 -0.446
H -1.248 -1.567 3.620
C 0.130 0.607 -2.782
H 5.733 -0.635 -1.349
C 2.096 -0.002 -1.575
C -2.677 -0.170 2.836
C 4.689 -0.450 -1.416
C -0.975 0.006 0.623
C -3.005 0.653 1.763
H -2.414 1.367 -0.179
C 3.503 -0.244 -1.493
H -0.366 0.904 -3.697
N -0.652 0.492 -1.708
H 2.083 0.479 -3.678
H -3.918 1.232 1.784
H 0.241 -1.426 1.673
H 1.734 -0.380 0.503
H -3.334 -0.235 3.692
C -0.656 -0.825 1.699
C -1.503 -0.913 2.798
SMILES: C#Cc1ccnc(-c2ccccc2)c1